## Tautomers, calculated (isolated molecules, 298.15 K, ±0.5 kcal/mol)

tautomer A: tautomer B; ΔH (A to B) (kcal/mol); ΔG (A to B) (kcal/mol)
CSC1=COC(=C(C)C)N1: CSc1coc(C(C)C)n1; -23.7; -22.9
CSc1coc(N=C(C)O)n1: CSc1coc(NC(C)=O)n1; -1.4; -2.0
C=C(O)Nc1nc(SC)co1: CSc1coc(NC(C)=O)n1; -19.2; -19.6
C=C(O)N=c1[nH]c(SC)co1: CSc1coc(NC(C)=O)n1; -28.4; -28.7
CSc1coc(=NC(C)=O)[nH]1: CSc1coc(NC(C)=O)n1; -3.6; -3.7
CSc1coc(=S)[nH]1: CSc1coc(S)n1; 1.9; 1.6
CSC1=NC(=O)CO1: CSc1nc(O)co1; 9.8; 9.6
CSC1=NC(=S)CO1: CSc1nc(S)co1; -0.2; -0.8
CC1=COC(=C(C)C)N1: Cc1coc(C(C)C)n1; -24.5; -23.8